**Enthalpies of isomers (computed, gas phase, 298.15 K)**

**C12H14N2O2 (±0.3 kcal/mol)**

| isomer | enthalpy above the lowest of these (kcal/mol) |
| --- | --- |
| O=C(Oc1cccnc1)[C@H]1C[C@@H]2CCN[C@H]21 | 26.4 |
| O=C(Oc1cccnc1)[C@H]1C[C@H]2CCN[C@@H]21 | 26.1 |
| O=C(Oc1cccnc1)[C@H]1C[C@@H]2CCN[C@@H]21 | 2.2 |
| O=C(Oc1cccnc1)[C@H]1C[C@H]2CCN[C@H]21 | 0.0 |

**C15H13BrFN3O2S (±0.3 kcal/mol)**

| isomer | enthalpy above the lowest of these (kcal/mol) |
| --- | --- |
| CCc1nnc(/N=C\c2c(Br)cc3c(c2C(C)=O)OC[C@H]3F)s1 | 0.7 |
| CCc1nnc(/N=C/c2c(Br)cc3c(c2C(C)=O)OC[C@H]3F)s1 | 0.0 |

**C5H2F6N2 (±0.6 kcal/mol)**

| isomer | enthalpy above the lowest of these (kcal/mol) |
| --- | --- |
| FC(F)(F)c1cc(C(F)(F)F)[nH]n1 | 12.7 |
| FC(F)(F)c1cn(C(F)(F)F)cn1 | 4.0 |
| FC(F)(F)c1c[nH]c(C(F)(F)F)n1 | 0.0 |

**C9H11ClO2Si (±0.6 kcal/mol)**

| isomer | enthalpy above the lowest of these (kcal/mol) |
| --- | --- |
| CC(=O)OC[SiH2]c1ccc(Cl)cc1 | 5.1 |
| CC(=O)[SiH2]OCc1ccc(Cl)cc1 | 0.0 |

**C12H25N (±0.6 kcal/mol)**

| isomer | enthalpy above the lowest of these (kcal/mol) |
| --- | --- |
| CC(C)[C@H]1CCC[C@@H](N(C)C)CC1 | 19.9 |
| CC(C)(C)[C@H]1CCN(C(C)(C)C)C1 | 9.1 |
| CC(C)C1CCN(C(C)(C)C)CC1 | 8.4 |
| CC(C)N1CCC(C(C)(C)C)CC1 | 7.9 |
| CC[C@H]1C[C@@H](CN)C[C@@H](C(C)C)C1 | 0.0 |

**C16H21NO (±0.8 kcal/mol)**

| isomer | enthalpy above the lowest of these (kcal/mol) |
| --- | --- |
| C#Cc1cc(CO)cc2c1C[C@](CN)(C(C)C)C2 | 55.7 |
| C=C[C@H](CC(C)=O)C[C@@H](C=C)c1ccc(N)cc1 | 42.5 |
| C(=C\[C@H]1CCOCN1)/c1cccc2c1CCCC2 | 33.2 |
| C=C[C@H](C[C@@H](C=C)c1ccc(C)cc1)NC(C)=O | 32.5 |
| CC(C)(C)c1cc(Cc2ccccc2)c(CN)o1 | 25.4 |
| O=C(c1ccccc1)[C@H]1CCC[C@H]2CCN[C@H]2C1 | 22.3 |
| CC(C)c1cc(CN)cc2cccc(CCO)c12 | 21.7 |
| O=C(Cc1ccccc1)[C@]12CCCC[C@H]1CCN2 | 16.9 |
| O=C(Cc1ccccn1)[C@H]1CCC[C@H]2CCC[C@@H]21 | 13.4 |
| Cc1ccc2nc(C[C@H](O)C(C)(C)C)ccc2c1 | 3.2 |
| O=C(Nc1ccccc1)[C@H]1CC[C@@H]2CCC[C@H]2C1 | 0.9 |
| O=C(N[C@H]1CC[C@@H]2CCC[C@H]2C1)c1ccccc1 | 0.0 |